**Computed proton affinities of CN(C)C=Cc1ccc(C(F)(F)F)cc1 (isolated molecules, 298.15 K, from a machine-learned potential, ±0.6 kcal/mol)**

ion formed: atom, proton affinity (kcal/mol)
C[NH+](C)C=Cc1ccc(C(F)(F)F)cc1: N, 217.2